**Enthalpies of isomers, computed (isolated molecules, 298.15 K, ±0.2 kcal/mol)**

C10H13N2O3P

| isomer | enthalpy above the lowest of these (kcal/mol) |
| --- | --- |
| CP(C)/C(Cc1ccc([N+](=O)[O-])cc1)=N/O | 0.0 |
| CP(C)/C(Cc1ccc([N+](=O)[O-])cc1)=N\O | 1.0 |

C8H12O4

| isomer | enthalpy above the lowest of these (kcal/mol) |
| --- | --- |
| COC(=O)C/C=C/COC(C)=O | 0.0 |
| COC(=O)C/C=C\COC(C)=O | 0.2 |

C15H28O

| isomer | enthalpy above the lowest of these (kcal/mol) |
| --- | --- |
| CC(C)(C)[C@]12CCCC[C@H]1CCCCOC2 | 0.0 |
| CC(C)(C)[C@]12CCCC[C@@H]1CCCCOC2 | 2.2 |

C5H7NO3

| isomer | enthalpy above the lowest of these (kcal/mol) |
| --- | --- |
| CC(=O)/C=N/OC(C)=O | 0.0 |
| CC(=O)/C=N\OC(C)=O | 4.2 |